**Bonds broken and formed, computed (isolated molecules, 298.15 K, bond dissociation enthalpies in kJ/mol, from a machine-learned potential, ±2 kJ/mol)**

C#Cc1cc(SC)cc(C)n1 + Cl → CCl + C#Cc1cc(SC)ccn1: ΔH 50.8 kJ/mol
  broken: C-C in C#Cc1cc(SC)cc(C)n1 417.9, Cl-H in Cl 431.1
  formed: C-Cl in CCl 349.7, C-H in C#Cc1cc(SC)ccn1 448.5

C=Cc1cc(C(C)=O)cc(SC)n1 + CCl → C + C=Cc1nc(SC)cc(C(C)=O)c1Cl: ΔH 3.1 kJ/mol
  broken: H-C in C=Cc1cc(C(C)=O)cc(SC)n1 475.1, C-Cl in CCl 349.7
  formed: H-C in C 438.0, C-Cl in C=Cc1nc(SC)cc(C(C)=O)c1Cl 383.7

C=Cc1cc(C=C)nc(C=O)c1 + Br → C=CBr + C=Cc1ccnc(C=O)c1: ΔH 52.8 kJ/mol
  broken: C-C in C=Cc1cc(C=C)nc(C=O)c1 474.4, Br-H in Br 364.7
  formed: C-Br in C=CBr 333.9, C-H in C=Cc1ccnc(C=O)c1 452.4